# Computed isomers (isolated molecules, 298.15 K)

## C8H13NS (±0.8 kJ/mol)

isomer,ΔH relative to the lowest isomer listed (kJ/mol)
C=C[C@@H](S)N/C=C\C1CC1,0.0
C=C[C@@H](S)N/C=C/C1CC1,1.8

## C9H11NO2 (±0.9 kJ/mol)

isomer,ΔH relative to the lowest isomer listed (kJ/mol)
N#CC[C@@H]1C=CCC[C@H]1C(=O)O,0.0
N#CC[C@@H]1C=CCC[C@@H]1C(=O)O,7.7

## C6H12BrNO2S (±2 kJ/mol)

isomer,ΔH relative to the lowest isomer listed (kJ/mol)
CS(=O)(=O)[C@@H]1CCC[C@@H](Br)N1,0.0
CS(=O)(=O)C1CCN(Br)CC1,105.6

## C12H12ClFS (±1 kJ/mol)

isomer,ΔH relative to the lowest isomer listed (kJ/mol)
C=C[C@@H](CCl)S/C=C/c1ccc(F)cc1,0.0
C=C[C@@H](CCl)S/C=C\c1ccc(F)cc1,3.4

## C9H7NO (±0.9 kJ/mol)

isomer,ΔH relative to the lowest isomer listed (kJ/mol)
N#Cc1ccc(/C=C\O)cc1,0.0
N#Cc1ccc(/C=C/O)cc1,0.8

## C9H18F2Si (±2 kJ/mol)

isomer,ΔH relative to the lowest isomer listed (kJ/mol)
C[Si](C)(C)[C@@H]1CCC[C@H]1C(F)F,0.0
C[Si](C)(C)[C@@H]1CC[C@@H](C(F)F)C1,1.2

## C7H8N2O3 (±0.9 kJ/mol)

isomer,ΔH relative to the lowest isomer listed (kJ/mol)
N/C=N\OC(=O)Cc1ccco1,0.0
N/C=N/OC(=O)Cc1ccco1,15.8

## C11H15NO (±1 kJ/mol)

isomer,ΔH relative to the lowest isomer listed (kJ/mol)
CC(=O)N/C=C/C=C/C=C/C1CC1,0.0
CC(=O)N/C=C/C=C\C=C\C1CC1,3.0
CC(=O)N/C=C/C=C/C=C\C1CC1,3.7
CC(=O)N/C=C/C=C\C=C/C1CC1,7.4